**Computed vibrations (isolated molecules, harmonic)**

**S[C@H]1N[C@H]1Cl, C2H4ClNS**

Harmonic vibrations (cm^-1): 146, 235, 286, 410, 446, 675, 727, 832, 894, 944, 1097, 1107, 1155, 1177, 1288, 1331, 1352, 2703, 3177, 3203, 3504
Zero-point energy: 38.2 kcal/mol
Entropy at 298.15 K (vibrations below 60 cm^-1 counted as 60): 318.9 J/(mol K)
Rotational constants (GHz): 5.089, 2.422, 1.803

**S[C@H]1N[C@@H]1Cl, C2H4ClNS**

Harmonic vibrations (cm^-1): 174, 228, 270, 330, 441, 727, 755, 882, 893, 923, 1052, 1108, 1131, 1206, 1280, 1303, 1383, 2696, 3188, 3190, 3511
Zero-point energy: 38.1 kcal/mol
Entropy at 298.15 K (vibrations below 60 cm^-1 counted as 60): 319.6 J/(mol K)
Rotational constants (GHz): 9.797, 1.495, 1.378

**S[C@H]1N[C@H]1c1ccco1, C6H7NOS**

Harmonic vibrations (cm^-1): 22, 80, 174, 218, 246, 340, 408, 499, 607, 628, 685, 746, 754, 819, 845, 878, 890, 907, 944, 959, 1031, 1083, 1096, 1120, 1154, 1181, 1195, 1240, 1265, 1292, 1340, 1398, 1440, 1551, 1649, 2696, 3155, 3182, 3257, 3269, 3295, 3487
Zero-point energy: 75.8 kcal/mol
Entropy at 298.15 K (vibrations below 60 cm^-1 counted as 60): 379.1 J/(mol K)
Rotational constants (GHz): 2.671, 1.004, 0.897